Geometry (calculated, gas phase, Å, at the energy minimum):

**CN[C@@]12CCCC[C@@H]1[C@H](N)NNCC2, C10H22N4**

36
C10H22N4
H -0.8035 2.1767 2.7808
N 0.3325 2.2002 1.1738
H -1.2876 -0.1656 2.8562
H -2.8452 -2.0854 -0.2575
N -1.9015 -0.2141 -0.0608
N 0.8058 3.0363 -0.9448
H 1.2265 -0.6248 1.2582
H -0.7090 -2.6251 -0.3779
H 1.4749 -0.8387 -2.8689
C 0.2406 0.6524 -0.8556
C -0.2432 -1.7868 -0.8981
H -0.0517 -1.7262 1.6499
C 0.0067 2.0432 -0.2399
H 1.2962 -3.0150 -1.7561
H -2.4032 -1.7101 1.4118
H 1.2654 1.8482 1.3720
H 0.5376 3.9561 -0.6209
C -0.4605 -0.5006 -0.0879
H -3.7448 -0.8679 0.6284
C -2.7495 -1.2764 0.4641
H -2.0314 0.6076 0.5169
C -0.3580 0.2219 2.4344
H 0.3878 0.2124 3.2403
C 1.7221 0.3602 -1.1113
N -0.6573 1.5791 1.9798
H 2.2780 0.3227 -0.1700
H -0.2602 0.6751 -1.8321
H -0.7673 -1.6668 -1.8510
H -1.0643 2.2530 -0.2918
C 1.9096 -0.9475 -1.8705
H 1.7363 -2.3117 -0.2157
H 2.9721 -1.1545 -2.0083
H 2.1565 1.1843 -1.6728
C 0.1424 -0.7012 1.3237
C 1.2245 -2.1043 -1.1590
H 0.6226 2.9936 -1.9394

Rotational constants (GHz): 0.809, 0.736, 0.505

**CN[C@@]12CCCC[C@H]1[C@@H](N)NNCC2, C10H22N4**

36
C10H22N4
H -1.7111 -2.0867 -0.1724
H -0.1984 2.5745 -0.9387
N 0.0886 2.5295 1.0337
H 0.0323 -3.7309 0.4287
H -0.8751 -0.3598 -3.3278
H 2.3762 -2.9299 0.8561
H 0.6726 -0.5554 -1.5719
C -0.8400 -1.7627 0.3993
C -1.9177 1.9341 -0.1093
H -1.1371 -1.7981 1.4520
N -0.2053 -0.0908 -1.3753
H 1.4101 1.5536 -1.2430
H -2.6604 -0.0383 0.1573
H 2.2920 2.7280 -0.4934
C 1.1817 1.5763 0.7912
H 0.3605 0.0197 1.9417
H -2.1523 -0.0911 -2.1506
H 1.8656 1.7367 1.6296
H 2.7017 -0.5010 1.3752
H -1.7789 0.5662 1.5365
H 1.2544 -2.3709 2.0867
C 0.7027 0.1222 0.9067
N 1.9606 1.7750 -0.4233
C 1.8889 -0.8324 0.7253
H -2.7053 2.4283 0.4637
C -0.5217 -0.2910 0.0521
C 0.3302 -2.7105 0.1830
H -1.3757 -1.6726 -2.2551
C -1.7649 0.5206 0.4469
H 0.6150 -2.7172 -0.8745
C -1.2010 -0.5934 -2.3159
C 1.5192 -2.2774 1.0291
H 0.4926 3.4193 1.2943
H -2.2529 1.9035 -1.1473
H 2.2845 -0.7553 -0.2894
N -0.7315 2.7779 -0.1012

Rotational constants (GHz): 0.976, 0.659, 0.517

**CN[C@@]12CCCC[C@H]1[C@H](N)NNCC2, C10H22N4**

36
C10H22N4
N -2.1742 -0.2288 1.5232
H 0.5443 -1.4603 -1.0697
H 2.6508 0.6313 0.1904
N 0.7193 -1.3496 -0.0805
C -0.1603 -0.8599 2.5998
H 2.8570 -1.4904 -0.3166
C -0.6686 0.6334 -1.8855
H 2.0390 -0.0478 -2.1369
H -0.3474 -0.4870 3.6082
H -0.6021 -0.3900 -2.2727
H 0.5594 1.4025 -3.4824
H -2.1162 -1.0583 -0.4202
H -1.1714 -1.9277 1.2499
N -3.1682 0.7161 -0.4281
C 1.7109 0.9557 -0.2594
N -1.4157 -1.3276 2.0326
C 0.5595 0.2286 1.8053
H 1.9848 -2.9996 -0.0162
H -1.6037 1.0351 -2.2696
C -0.7498 0.6069 -0.3533
H 0.1136 1.1976 2.0326
H -3.1440 -0.4363 1.7253
H 0.3621 2.4974 -2.1247
H 1.5924 0.2770 2.1633
H -3.2330 1.5721 0.1109
H -4.0416 0.2195 -0.3121
H 2.6501 1.5926 -2.0895
H 2.2228 -1.8486 1.2905
C 0.5131 1.4475 -2.3934
H -0.8317 1.6452 -0.0075
C 2.0168 -1.9385 0.2252
C 0.5634 0.0721 0.2762
H 0.4707 -1.7445 2.6974
C 1.8166 0.9618 -1.7767
C -2.0584 -0.0749 0.0695
H 1.5399 1.9773 0.0945

Rotational constants (GHz): 0.890, 0.705, 0.474

**CC(C)(C)NNc1ccncc1Br, C9H14BrN3**

27
C9H14BrN3
C -1.2209 2.9595 -2.1676
C 0.3371 3.4374 -0.5925
C 0.0991 2.2647 0.1013
H 0.6638 -2.2108 2.7616
Br -2.8462 0.6351 -2.3081
N -0.2980 3.8058 -1.7118
H 1.9535 -1.0997 2.2790
H -0.9840 -2.3399 -0.6181
H 0.6450 2.0211 0.9990
H -0.8319 -0.5836 2.0271
H 1.0877 4.1268 -0.2284
H -1.0816 -2.9294 1.0516
N -0.2958 -0.3067 1.2132
C 1.4043 -1.0069 -0.3915
H 2.0208 -1.8394 -0.7291
C 0.4905 -1.4650 0.7357
H -1.7422 3.2373 -3.0747
C -0.8703 1.3744 -0.3740
C 1.3123 -1.9104 1.9364
N -1.1987 0.2135 0.2776
H -1.7484 -0.4439 -0.2568
H 1.9349 -2.7642 1.6730
H 0.8300 -0.6471 -1.2453
C -0.3987 -2.6148 0.2608
C -1.5302 1.7607 -1.5457
H 2.0552 -0.2025 -0.0530
H 0.2125 -3.4722 -0.0196

Rotational constants (GHz): 0.812, 0.409, 0.297

**CC(C)[C@@H]1CCC[C@@H]2CC[C@H]([C@H](C)c3ccn[nH]3)[C@@]21CCCN, C20H35N3**

58
C20H35N3
H -1.8192 1.0629 0.1536
C 1.0099 -2.0821 2.4533
H -2.1295 -0.9610 -0.3527
C 2.0316 0.6872 -1.9523
C -0.9672 -2.4881 -1.2808
H -1.8911 -0.4395 1.6116
C 2.1337 -0.0261 0.4262
H 2.0888 -1.9479 2.4126
C 0.7557 -0.6939 0.3684
H 2.0631 1.7473 -1.7085
H 0.7303 -2.1928 3.5011
H -0.6921 -2.9573 -0.3338
H 0.6109 -0.7452 -2.5667
C 0.2400 -0.9226 1.8148
H -2.0636 1.6824 2.4203
C -1.3223 -1.0179 -1.0821
H 1.9145 2.9544 2.3689
H -3.0127 -3.1477 -1.2238
H 0.3270 2.0137 -3.2153
C 0.8060 3.3413 -0.2266
C -2.1431 -3.2576 -1.8755
C 0.9434 2.5999 2.6634
H -0.1040 -2.5974 -1.9441
H 2.4783 0.5928 -2.9455
H 2.7436 -0.5238 1.1796
C -0.1695 -0.0331 -0.6907
H 0.6755 3.4829 -1.2979
H 3.8460 0.3272 -0.8469
H -1.4046 2.8643 -1.8806
N -1.1307 1.9505 2.6718
H -1.5340 -2.1629 1.5451
C -0.3618 2.5634 0.3735
C 2.8366 -0.0815 -0.9204
C 0.5041 2.2670 3.9596
H 2.0313 1.0078 0.7564
H -0.7905 0.7487 -3.6633
C -1.2464 -1.2183 2.0090
C -1.3361 1.7781 -1.8202
H -1.7530 -0.6669 -2.0226
N -0.7628 1.8671 3.9635
C -0.1435 2.3673 1.8434
H 0.9517 -1.6911 -0.0416
H 0.7698 -3.0184 1.9434
H 1.0511 2.3035 4.8859
H 2.9392 -1.1275 -1.2275
C -0.9137 1.3233 -0.4018
N -1.9236 -4.6840 -2.0896
H 1.7615 2.8519 -0.0613
H -1.1369 -4.8249 -2.7103
H 0.8562 4.3253 0.2388
H -2.3284 1.3955 -2.0522
H -1.6817 -5.1342 -1.2163
C 0.5832 0.2104 -2.0371
H -1.2181 3.2456 0.3051
H -1.4520 -1.2984 3.0770
H -2.4204 -2.8144 -2.8341
C -0.2980 1.2158 -2.8114
H 0.4674 -0.0213 2.3872

Rotational constants (GHz): 0.353, 0.212, 0.180

**CC(C)[C@@H]1CCC[C@@H]2CC[C@H]([C@H](C)c3ccn[nH]3)[C@]21CCCN, C20H35N3**

58
C20H35N3
C 1.6263 2.2999 0.9639
H 0.9375 4.0471 2.0180
H 1.2753 1.9878 -1.1049
C -0.3836 -0.8794 -2.2396
H -1.3285 -0.8196 0.6261
H 3.6265 0.5244 1.3428
H -0.7113 -1.7411 -4.2042
H -1.3335 0.4384 2.6784
H 2.6255 2.7079 0.7903
H -1.8625 -4.8758 -0.1615
H 1.3873 -2.6866 -1.0747
H 1.9028 -0.5600 -0.9144
H -2.1578 -1.0401 -3.4865
H -1.7393 -3.0179 3.3723
H -2.8291 0.8806 -2.1456
C -2.5081 1.4932 -0.0646
C -0.7882 2.9329 1.3188
H 0.4878 -1.9781 2.9242
C 0.6398 3.4475 1.1562
H -2.8388 0.9667 0.8320
C -0.6148 -2.1829 -1.5351
H 0.6783 4.1063 0.2829
H -1.5063 -2.6343 1.8208
H -0.5192 1.2085 -2.1777
H 3.9134 1.7206 -0.9199
C 3.4558 0.8237 -1.3410
H 3.0477 1.0848 -2.3180
N -1.6328 -2.2343 2.7425
H 4.2471 0.0872 -1.4867
H 2.2771 -0.5788 1.5999
C 3.0102 -0.2401 0.8695
H -3.2393 2.2732 -0.2742
H -2.7683 -2.6671 -1.4952
N 0.0323 -4.0563 -0.4351
C -1.1075 2.0570 0.1226
H -0.8918 2.3948 2.2590
H -0.5069 -1.2738 4.1957
H -0.9241 2.7033 -0.7487
C -1.0828 -0.9122 -3.6036
H -0.9074 0.0174 -4.1453
C -0.7995 0.4056 -1.4857
H -1.4885 3.7710 1.3528
H -2.7568 -0.4580 -1.0190
H 1.6885 1.7331 1.8925
C -0.3914 -0.3264 0.8860
C -0.4556 -1.4508 3.1211
C -1.7526 -2.9139 -1.2448
C 2.3674 0.2902 -0.4128
C -0.1833 0.8367 -0.1106
H 0.3806 -1.0715 0.6840
H 0.4247 0.4581 2.7565
H 3.6626 -1.0825 0.6348
C 1.2690 1.3613 -0.2016
H 0.6893 -0.8117 -2.4367
C -0.4337 -0.1101 2.3980
C -1.2911 -4.0547 -0.5599
N 0.4111 -2.9183 -1.0448
C -2.3291 0.5170 -1.2489

Rotational constants (GHz): 0.323, 0.224, 0.215